Calculated isomers (gas phase, 298.15 K, from a machine-learned potential, ±0.9 kJ/mol):

C10H14O3

| isomer | relative enthalpy (kJ/mol) |
| --- | --- |
| C=CC/C=C\C(=O)OCCC(C)=O | 7 |
| C=CC/C=C/C(=O)OCCC(C)=O | 0 |

C7H10N2O3

| isomer | relative enthalpy (kJ/mol) |
| --- | --- |
| COC(=O)C/N=C(/CC#N)OC | 16 |
| COC(=O)C/N=C(\CC#N)OC | 0 |